## Calculated conformers (isolated molecules, atoms numbered as in the SMILES, hydrogens last, ±0.1 kcal/mol)

### CN(C)CS(=O)(=O)NCCO

conformer  shape                                                                                                                          relative energy (kcal/mol)
1          C1-N2-C4-S5 -85°; N2-C4-S5-O6 -172°; C4-S5-N8-C9 109°; S5-N8-C9-C10 -119°; N8-C9-C10-O11 71°; hydrogen bond O11-H···N2 1.89 Å  0.00
2          C1-N2-C4-S5 -86°; N2-C4-S5-O6 58°; C4-S5-N8-C9 -50°; S5-N8-C9-C10 -62°; N8-C9-C10-O11 81°; hydrogen bond O11-H···O7 1.92 Å     1.57
3          C1-N2-C4-S5 61°; N2-C4-S5-O6 37°; C4-S5-N8-C9 -66°; S5-N8-C9-C10 -168°; N8-C9-C10-O11 -61°                                     3.32
4          C1-N2-C4-S5 73°; N2-C4-S5-O6 -36°; C4-S5-N8-C9 54°; S5-N8-C9-C10 60°; N8-C9-C10-O11 -81°; hydrogen bond O11-H···O7 1.93 Å      3.45
5          C1-N2-C4-S5 65°; N2-C4-S5-O6 -71°; C4-S5-N8-C9 -102°; S5-N8-C9-C10 -89°; N8-C9-C10-O11 -57°                                    3.87

### CN(C)CS(=O)(=O)NCCc1ccccc1

conformer  shape                                                                                         relative energy (kcal/mol)
1          C1-N2-C4-S5 67°; N2-C4-S5-O6 -66°; C4-S5-N8-C9 111°; S5-N8-C9-C10 79°; N8-C9-C10-C11 59°      0.00
2          C1-N2-C4-S5 -143°; N2-C4-S5-O6 -53°; C4-S5-N8-C9 -97°; S5-N8-C9-C10 164°; N8-C9-C10-C11 -67°  0.20
3          C1-N2-C4-S5 63°; N2-C4-S5-O6 168°; C4-S5-N8-C9 -100°; S5-N8-C9-C10 -80°; N8-C9-C10-C11 -57°   0.29
4          C1-N2-C4-S5 71°; N2-C4-S5-O6 -35°; C4-S5-N8-C9 90°; S5-N8-C9-C10 -167°; N8-C9-C10-C11 60°     0.74
5          C1-N2-C4-S5 63°; N2-C4-S5-O6 167°; C4-S5-N8-C9 -95°; S5-N8-C9-C10 175°; N8-C9-C10-C11 60°     1.32

### CN(C)CS(=O)(=O)NCCl

conformer  shape                                                                     relative energy (kcal/mol)
1          C1-N2-C4-S5 -63°; N2-C4-S5-O6 -168°; C4-S5-N8-C9 79°; S5-N8-C9-Cl10 -85°  0.00
2          C1-N2-C4-S5 65°; N2-C4-S5-O6 64°; C4-S5-N8-C9 -78°; S5-N8-C9-Cl10 86°     0.34
3          C1-N2-C4-S5 -92°; N2-C4-S5-O6 54°; C4-S5-N8-C9 100°; S5-N8-C9-Cl10 87°    1.61
4          C1-N2-C4-S5 67°; N2-C4-S5-O6 -67°; C4-S5-N8-C9 -114°; S5-N8-C9-Cl10 -83°  2.30
5          C1-N2-C4-S5 -142°; N2-C4-S5-O6 -63°; C4-S5-N8-C9 79°; S5-N8-C9-Cl10 -88°  2.48

### CN(C)CS(=O)(=O)NCS

conformer  shape                                                                                       relative energy (kcal/mol)
1          C1-N2-C4-S5 -84°; N2-C4-S5-O6 50°; C4-S5-N8-C9 83°; S5-N8-C9-S10 -101°; N8-C9-S10-H22 67°   0.00
2          C1-N2-C4-S5 -87°; N2-C4-S5-O6 59°; C4-S5-N8-C9 -65°; S5-N8-C9-S10 -167°; N8-C9-S10-H22 64°  1.68
3          C1-N2-C4-S5 -90°; N2-C4-S5-O6 55°; C4-S5-N8-C9 97°; S5-N8-C9-S10 177°; N8-C9-S10-H22 65°    1.85
4          C1-N2-C4-S5 64°; N2-C4-S5-O6 35°; C4-S5-N8-C9 -94°; S5-N8-C9-S10 -175°; N8-C9-S10-H22 -64°  3.03

### CN(C)CS(=O)(=O)NCS(C)(=O)=O

conformer  shape                                                                                        relative energy (kcal/mol)
1          C1-N2-C4-S5 -94°; N2-C4-S5-O6 55°; C4-S5-N8-C9 97°; S5-N8-C9-S10 106°; N8-C9-S10-C11 -71°    0.00
2          C1-N2-C4-S5 -72°; N2-C4-S5-O6 39°; C4-S5-N8-C9 123°; S5-N8-C9-S10 96°; N8-C9-S10-C11 -69°    0.73
3          C1-N2-C4-S5 -73°; N2-C4-S5-O6 170°; C4-S5-N8-C9 -115°; S5-N8-C9-S10 -97°; N8-C9-S10-C11 69°  0.92
4          C1-N2-C4-S5 149°; N2-C4-S5-O6 56°; C4-S5-N8-C9 98°; S5-N8-C9-S10 -159°; N8-C9-S10-C11 65°    1.50
5          C1-N2-C4-S5 -76°; N2-C4-S5-O6 54°; C4-S5-N8-C9 -102°; S5-N8-C9-S10 106°; N8-C9-S10-C11 59°   2.17

### CNS(=O)(=O)CBr

conformer  shape                                relative energy (kcal/mol)
1          C1-N2-S3-O4 -50°; N2-S3-C6-Br7 55°   0.00
2          C1-N2-S3-O4 -8°; N2-S3-C6-Br7 -61°   0.99
3          C1-N2-S3-O4 147°; N2-S3-C6-Br7 -62°  1.48
4          C1-N2-S3-O4 14°; N2-S3-C6-Br7 -60°   1.60
5          C1-N2-S3-O4 13°; N2-S3-C6-Br7 177°   2.43